# Reaction thermochemistry, computed (isolated molecules, 298.15 K, from a machine-learned potential, ±0.7 kcal/mol)

reaction	heat of reaction (kcal/mol)	ΔG (kcal/mol)
CN(C)CC(N)CC(F)(F)F + methane, C ⇌ CCC(N)CN(C)C + fluoroform, FC(F)F	9.8	7.9
CN(C)CC(N)CC(F)(F)F + methane, C ⇌ CCC(F)(F)F + CN(C)CCN	5.3	2.6